Computed heats of reaction (gas phase, 298.15 K, machine-learned potential, ±0.03 eV)

reaction: type; ΔH (eV)
- COC1CCC2(CC(F)(F)F)SCCC2C1 + ClCl -> COC1CCC2(CC(F)(F)F)SCC(Cl)C2C1 + Cl: chlorination of a saturated carbon; -1.313
- COC(=O)C1CC(OC(C)=O)C(=O)O1 + C -> CC(=O)OC1CC(C)OC1=O + COC=O: exchange of groups with methane; 0.163
- SN1CCN(Br)CC1 + ClCl -> SN1CCN(Br)CC1Cl + Cl: chlorination of a saturated carbon; -1.226
- CC(O)C(O)c1ccc(Cl)cc1 + ClCl -> CC(O)C(O)c1ccc(Cl)cc1Cl + Cl: chlorination of the aromatic ring; -1.222
- CC(=O)Nc1cnc(CO)cn1 + ClCl -> CC(=O)Nc1ncc(CO)nc1Cl + Cl: chlorination of the aromatic ring; -1.161
- C=CCC(=O)CBr + O -> C=CCC(O)(O)CBr: hydration of the carbonyl group; -0.409
- C#Cc1cc(O)no1 + ClCl -> C#Cc1onc(O)c1Cl + Cl: chlorination of the aromatic ring; -1.023
- CC(=O)C1CCN(c2ccccc2)CC1 + CN -> CN=C(C)C1CCN(c2ccccc2)CC1 + O: imine formation with methylamine; -0.023
- CC(CCl)Cc1ccccc1 + O[N+](=O)[O-] -> CC(CCl)Cc1cccc([N+](=O)[O-])c1 + O: nitration of the aromatic ring with nitric acid; -1.340
- C=CCCC(C=C)OC(F)(F)F + C -> C=CC + C=CCCCOC(F)(F)F: exchange of groups with methane; 0.180
- C=CC(Cl)CC1CC1 + C -> C=CC + ClCCC1CC1: exchange of groups with methane; 0.198
- C=Cc1cc(CC)[nH]n1 + BrBr -> CCc1cc(C(Br)CBr)n[nH]1: addition of bromine to the C=C bond; -1.137